**Deprotonation enthalpies, calculated (isolated molecules, 298.15 K, ±0.4 kcal/mol)**

O=C(O)CCC(=O)S

ion formed	atom	deprotonation enthalpy (kcal/mol)
O=C(O)CCC(=O)[S-]	S	319.8
O=C(S)[CH-]CC(=O)O	C	340.3
O=C(O)[CH-]CC(=O)S	C	350.3

O=CCC(S)CF

ion formed	atom	deprotonation enthalpy (kcal/mol)
O=CCC([S-])CF	S	337.6
O=C[CH-]C(S)CF	C	351.3